Conformers, calculated (gas phase, atoms numbered as in the SMILES, hydrogens last, from a machine-learned potential, ±0.1 kcal/mol)

**CC(=O)O[C@H]1O[C@@H]1c1ccc(F)cc1**

{"conformer": "1", "shape": "C1-C2-O4-C5 -179°; C2-O4-C5-O6 93°; O6-C7-C8-C9 160°", "relative_energy_kcal_per_mol": 0.00}
{"conformer": "2", "shape": "C1-C2-O4-C5 -176°; C2-O4-C5-O6 -153°; O6-C7-C8-C9 174°", "relative_energy_kcal_per_mol": 0.99}
{"conformer": "3", "shape": "C1-C2-O4-C5 174°; C2-O4-C5-O6 -58°; O6-C7-C8-C9 165°", "relative_energy_kcal_per_mol": 3.01}
{"conformer": "4", "shape": "C1-C2-O4-C5 -1°; C2-O4-C5-O6 76°; O6-C7-C8-C9 161°", "relative_energy_kcal_per_mol": 4.74}

**CC(=O)O[C@H]1O[C@H]1c1ccc([N+](=O)[O-])cc1**

{"conformer": "1", "shape": "C1-C2-O4-C5 176°; C2-O4-C5-O6 -151°; O6-C7-C8-C9 9°; C10-C11-N12-O13 180°", "relative_energy_kcal_per_mol": 0.00}
{"conformer": "2", "shape": "C1-C2-O4-C5 -179°; C2-O4-C5-O6 96°; O6-C7-C8-C9 10°; C10-C11-N12-O13 180°", "relative_energy_kcal_per_mol": 0.45}
{"conformer": "3", "shape": "C1-C2-O4-C5 0°; C2-O4-C5-O6 76°; O6-C7-C8-C9 -165°; C10-C11-N12-O13 -1°", "relative_energy_kcal_per_mol": 5.57}
{"conformer": "4", "shape": "C1-C2-O4-C5 0°; C2-O4-C5-O6 -152°; O6-C7-C8-C9 -162°; C10-C11-N12-O13 -1°", "relative_energy_kcal_per_mol": 6.78}

**CC(=O)O[C@H]1O[C@H]1c1ccncc1**

{"conformer": "1", "shape": "C1-C2-O4-C5 176°; C2-O4-C5-O6 -151°; O6-C7-C8-C9 -173°", "relative_energy_kcal_per_mol": 0.00}
{"conformer": "2", "shape": "C1-C2-O4-C5 -179°; C2-O4-C5-O6 96°; O6-C7-C8-C9 -171°", "relative_energy_kcal_per_mol": 0.44}
{"conformer": "3", "shape": "C1-C2-O4-C5 0°; C2-O4-C5-O6 75°; O6-C7-C8-C9 -165°", "relative_energy_kcal_per_mol": 5.55}
{"conformer": "4", "shape": "C1-C2-O4-C5 0°; C2-O4-C5-O6 -151°; O6-C7-C8-C9 20°", "relative_energy_kcal_per_mol": 6.58}

**CC(=O)O[C@H]1O[C@@H]1c1ccncc1**

{"conformer": "1", "shape": "C1-C2-O4-C5 -178°; C2-O4-C5-O6 95°; O6-C7-C8-C9 164°", "relative_energy_kcal_per_mol": 0.00}
{"conformer": "2", "shape": "C1-C2-O4-C5 -177°; C2-O4-C5-O6 -161°; O6-C7-C8-C9 167°", "relative_energy_kcal_per_mol": 0.80}
{"conformer": "3", "shape": "C1-C2-O4-C5 175°; C2-O4-C5-O6 -56°; O6-C7-C8-C9 -13°", "relative_energy_kcal_per_mol": 2.92}
{"conformer": "4", "shape": "C1-C2-O4-C5 -2°; C2-O4-C5-O6 77°; O6-C7-C8-C9 170°", "relative_energy_kcal_per_mol": 4.87}
{"conformer": "5", "shape": "C1-C2-O4-C5 0°; C2-O4-C5-O6 -160°; O6-C7-C8-C9 -14°", "relative_energy_kcal_per_mol": 7.14}

**CC(C)(C)[C@H]1O[C@H]1C(F)(F)F**

{"conformer": "1", "shape": "C1-C2-C5-O6 -163°; O6-C7-C8-F9 -115°", "relative_energy_kcal_per_mol": 0.00}
{"conformer": "2", "shape": "C1-C2-C5-O6 -126°; O6-C7-C8-F9 40°", "relative_energy_kcal_per_mol": 0.84}

**CC(C)(C)[C@H]1O[C@@H]1C1CC1**

{"conformer": "1", "shape": "C1-C2-C5-O6 -49°; O6-C7-C8-C9 -24°", "relative_energy_kcal_per_mol": 0.00}
{"conformer": "2", "shape": "C1-C2-C5-O6 73°; O6-C7-C8-C9 167°", "relative_energy_kcal_per_mol": 0.57}
{"conformer": "3", "shape": "C1-C2-C5-O6 -48°; O6-C7-C8-C9 -58°", "relative_energy_kcal_per_mol": 1.26}